Tautomers, calculated (isolated molecules, 298.15 K, ±0.3 to 0.7 kcal/mol)

tautomer A,tautomer B,ΔH (A to B) (kcal/mol),ΔG (A to B) (kcal/mol)
CC(=O)NN1CCN(S)CC1,C=C(O)NN1CCN(S)CC1,21.2,22.2
CC(=O)NN1CCN(S)CC1,CC(O)=NN1CCN(S)CC1,9.1,9.9
NC(S)C(=O)NCCO,NC(S)C(O)=NCCO,13.6,13.4
NC(S)C(=O)NCCO,NC(=S)C(O)NCCO,9.0,9.3
NC(S)C(=O)NCCO,N=C(S)C(O)NCCO,19.1,19.4
NC(S)C(=O)NCCO,NC(S)=C(O)NCCO,19.7,19.1
CS(=O)(=O)c1nccc(O)n1,CS(=O)(=O)c1nccc(=O)[nH]1,-1.3,-1.4
CS(=O)(=O)c1nccc(O)n1,CS(=O)(=O)c1nc(=O)cc[nH]1,5.2,4.7
CC(=O)Oc1ccnc(CO)c1,C=C(O)Oc1ccnc(CO)c1,24.5,25.0
O=C(O)CNS(=O)(=O)CC(=O)O,O=C(O)CNS(=O)(=O)C=C(O)O,15.9,15.9
O=C(O)CNS(=O)(=O)CC(=O)O,O=C(O)CS(=O)(=O)NC=C(O)O,22.1,22.1
O=C(O)CNS(=O)(=O)CC(=O)O,O=S(=O)(C=C(O)O)NC=C(O)O,36.2,36.7
CS(=O)(=O)C1CCC(C(N)=O)CC1,CS(=O)(=O)C1CCC(C(=N)O)CC1,11.8,12.5
CS(=O)(=O)C1CCC(C(N)=O)CC1,CS(=O)(=O)C1CCC(=C(N)O)CC1,23.9,24.5
COC(=O)c1cc(C)[nH]n1,COC(O)=C1C=C(C)N=N1,29.9,30.4
COC(=O)c1cc(C)[nH]n1,COC(=O)c1cc(C)n[nH]1,-2.3,-2.3
COC(=O)c1cc(C)[nH]n1,COC(=O)C1C=C(C)N=N1,28.9,29.0
O=C1CCC([N+](=O)[O-])CC1,[O-][N+](O)=C1CC=C(O)CC1,19.6,19.6
O=C1CCC([N+](=O)[O-])CC1,O=C1CCC(=[N+]([O-])O)CC1,11.4,11.2
O=C1CCC([N+](=O)[O-])CC1,O=[N+]([O-])C1CC=C(O)CC1,8.1,8.2
CC(=O)Oc1c[nH]c2cc(C(C)=O)ccc12,C=C(O)OC1=C2C=CC(C(=C)O)C=C2N=C1,71.5,71.6
CC(=O)Oc1c[nH]c2cc(C(C)=O)ccc12,CC(=O)OC1=c2ccc(=C(C)O)cc2N=C1,30.8,30.4
CC(=O)Oc1c[nH]c2cc(C(C)=O)ccc12,CC(=O)OC1=C2C=CC(C(C)=O)C=C2N=C1,34.0,33.6
CC(=O)Oc1c[nH]c2cc(C(C)=O)ccc12,C=C(O)Oc1c[nH]c2cc(C(=C)O)ccc12,39.1,39.7
O=C=CC(F)(F)F,OC#CC(F)(F)F,35.4,34.0
COC(=O)CC#CCC(C)(C)C,COC(O)=CC#CCC(C)(C)C,17.7,18.4